**Reaction enthalpies from bond strengths (computed, isolated molecules, 298.15 K, bond dissociation enthalpies in kcal/mol, from a machine-learned potential, ±0.6 kcal/mol)**

COC(Cc1ccccc1)c1ccccc1 + chlorine, ClCl → COC(Cc1cccc(Cl)c1)c1ccccc1 + hydrogen chloride, Cl
Broken: C-H in COC(Cc1ccccc1)c1ccccc1 112.5, Cl-Cl in chlorine, ClCl 57.8
Formed: C-Cl in COC(Cc1cccc(Cl)c1)c1ccccc1 96.8, H-Cl in hydrogen chloride, Cl 103.0
ΔH = 170.3 - 199.8 = -29.5 kcal/mol

C#CC(C)(C)CC(=O)OC + chloromethane, CCl → tert-butylacetylene, C#CC(C)(C)C + COC(=O)CCl
Broken: C-C in C#CC(C)(C)CC(=O)OC 71.5, C-Cl in chloromethane, CCl 83.6
Formed: C-C in tert-butylacetylene, C#CC(C)(C)C 76.8, C-Cl in COC(=O)CCl 76.2
ΔH = 155.1 - 153.0 = 2.1 kcal/mol